## Calculated bond dissociation enthalpy by substituent (gas phase, 298.15 K, ±0.03 eV)

{"substituent": "aminomethyl", "molecule": "Cc1cccc(C(=O)NCCN)c1", "product": "Cc1[c]ccc(C(=O)NCCN)c1 + [H]", "bond_dissociation_enthalpy_ev": 4.883}
{"substituent": "cyclopropyl", "molecule": "Cc1cccc(C(=O)NCC2CC2)c1", "product": "Cc1[c]ccc(C(=O)NCC2CC2)c1 + [H]", "bond_dissociation_enthalpy_ev": 4.884}
{"substituent": "benzyl", "molecule": "Cc1cccc(C(=O)NCCc2ccccc2)c1", "product": "Cc1[c]ccc(C(=O)NCCc2ccccc2)c1 + [H]", "bond_dissociation_enthalpy_ev": 4.885}
{"substituent": "tert-butyl", "molecule": "Cc1cccc(C(=O)NCC(C)(C)C)c1", "product": "Cc1[c]ccc(C(=O)NCC(C)(C)C)c1 + [H]", "bond_dissociation_enthalpy_ev": 4.886}
{"substituent": "methyl", "molecule": "CCNC(=O)c1cccc(C)c1", "product": "CCNC(=O)c1cc[c]c(C)c1 + [H]", "bond_dissociation_enthalpy_ev": 4.887}
{"substituent": "phenyl", "molecule": "Cc1cccc(C(=O)NCc2ccccc2)c1", "product": "Cc1[c]ccc(C(=O)NCc2ccccc2)c1 + [H]", "bond_dissociation_enthalpy_ev": 4.887}
{"substituent": "vinyl", "molecule": "C=CCNC(=O)c1cccc(C)c1", "product": "C=CCNC(=O)c1cc[c]c(C)c1 + [H]", "bond_dissociation_enthalpy_ev": 4.887}
{"substituent": "ethyl", "molecule": "CCCNC(=O)c1cccc(C)c1", "product": "CCCNC(=O)c1cc[c]c(C)c1 + [H]", "bond_dissociation_enthalpy_ev": 4.887}
{"substituent": "acetyl", "molecule": "CC(=O)CNC(=O)c1cccc(C)c1", "product": "CC(=O)CNC(=O)c1cc[c]c(C)c1 + [H]", "bond_dissociation_enthalpy_ev": 4.887}
{"substituent": "formyl", "molecule": "Cc1cccc(C(=O)NCC=O)c1", "product": "Cc1[c]ccc(C(=O)NCC=O)c1 + [H]", "bond_dissociation_enthalpy_ev": 4.887}
{"substituent": "isopropyl", "molecule": "Cc1cccc(C(=O)NCC(C)C)c1", "product": "Cc1[c]ccc(C(=O)NCC(C)C)c1 + [H]", "bond_dissociation_enthalpy_ev": 4.888}
{"substituent": "acetamido", "molecule": "CC(=O)NCNC(=O)c1cccc(C)c1", "product": "CC(=O)NCNC(=O)c1cc[c]c(C)c1 + [H]", "bond_dissociation_enthalpy_ev": 4.888}
{"substituent": "dimethylamino", "molecule": "Cc1cccc(C(=O)NCN(C)C)c1", "product": "Cc1[c]ccc(C(=O)NCN(C)C)c1 + [H]", "bond_dissociation_enthalpy_ev": 4.888}
{"substituent": "methylthio", "molecule": "CSCNC(=O)c1cccc(C)c1", "product": "CSCNC(=O)c1cc[c]c(C)c1 + [H]", "bond_dissociation_enthalpy_ev": 4.888}
{"substituent": "acetoxy", "molecule": "CC(=O)OCNC(=O)c1cccc(C)c1", "product": "CC(=O)OCNC(=O)c1cc[c]c(C)c1 + [H]", "bond_dissociation_enthalpy_ev": 4.888}
{"substituent": "H", "molecule": "CNC(=O)c1cccc(C)c1", "product": "CNC(=O)c1cc[c]c(C)c1 + [H]", "bond_dissociation_enthalpy_ev": 4.888}
{"substituent": "methoxycarbonyl", "molecule": "COC(=O)CNC(=O)c1cccc(C)c1", "product": "COC(=O)CNC(=O)c1cc[c]c(C)c1 + [H]", "bond_dissociation_enthalpy_ev": 4.888}
{"substituent": "cyano", "molecule": "Cc1cccc(C(=O)NCC#N)c1", "product": "Cc1[c]ccc(C(=O)NCC#N)c1 + [H]", "bond_dissociation_enthalpy_ev": 4.889}
{"substituent": "hydroxy", "molecule": "Cc1cccc(C(=O)NCO)c1", "product": "Cc1[c]ccc(C(=O)NCO)c1 + [H]", "bond_dissociation_enthalpy_ev": 4.889}
{"substituent": "ethynyl", "molecule": "C#CCNC(=O)c1cccc(C)c1", "product": "C#CCNC(=O)c1cc[c]c(C)c1 + [H]", "bond_dissociation_enthalpy_ev": 4.889}
{"substituent": "mercapto", "molecule": "Cc1cccc(C(=O)NCS)c1", "product": "Cc1[c]ccc(C(=O)NCS)c1 + [H]", "bond_dissociation_enthalpy_ev": 4.889}
{"substituent": "amino", "molecule": "Cc1cccc(C(=O)NCN)c1", "product": "Cc1[c]ccc(C(=O)NCN)c1 + [H]", "bond_dissociation_enthalpy_ev": 4.889}
{"substituent": "fluoro", "molecule": "Cc1cccc(C(=O)NCF)c1", "product": "Cc1[c]ccc(C(=O)NCF)c1 + [H]", "bond_dissociation_enthalpy_ev": 4.890}
{"substituent": "carboxy", "molecule": "Cc1cccc(C(=O)NCC(=O)O)c1", "product": "Cc1[c]ccc(C(=O)NCC(=O)O)c1 + [H]", "bond_dissociation_enthalpy_ev": 4.890}
{"substituent": "carbamoyl", "molecule": "Cc1cccc(C(=O)NCC(N)=O)c1", "product": "Cc1[c]ccc(C(=O)NCC(N)=O)c1 + [H]", "bond_dissociation_enthalpy_ev": 4.890}
{"substituent": "chloro", "molecule": "Cc1cccc(C(=O)NCCl)c1", "product": "Cc1[c]ccc(C(=O)NCCl)c1 + [H]", "bond_dissociation_enthalpy_ev": 4.891}
{"substituent": "methoxy", "molecule": "COCNC(=O)c1cccc(C)c1", "product": "COCNC(=O)c1cc[c]c(C)c1 + [H]", "bond_dissociation_enthalpy_ev": 4.891}
{"substituent": "trifluoromethyl", "molecule": "Cc1cccc(C(=O)NCC(F)(F)F)c1", "product": "Cc1[c]ccc(C(=O)NCC(F)(F)F)c1 + [H]", "bond_dissociation_enthalpy_ev": 4.892}
{"substituent": "bromo", "molecule": "Cc1cccc(C(=O)NCBr)c1", "product": "Cc1[c]ccc(C(=O)NCBr)c1 + [H]", "bond_dissociation_enthalpy_ev": 4.892}
{"substituent": "hydroxymethyl", "molecule": "Cc1cccc(C(=O)NCCO)c1", "product": "Cc1[c]ccc(C(=O)NCCO)c1 + [H]", "bond_dissociation_enthalpy_ev": 4.892}
{"substituent": "nitro", "molecule": "Cc1cccc(C(=O)NC[N+](=O)[O-])c1", "product": "Cc1[c]ccc(C(=O)NC[N+](=O)[O-])c1 + [H]", "bond_dissociation_enthalpy_ev": 4.894}
{"substituent": "methylsulfonyl", "molecule": "Cc1cccc(C(=O)NCS(C)(=O)=O)c1", "product": "Cc1[c]ccc(C(=O)NCS(C)(=O)=O)c1 + [H]", "bond_dissociation_enthalpy_ev": 4.895}